Computed reaction thermochemistry (isolated molecules, 298.15 K, machine-learned potential, ±0.6 kcal/mol):

| reaction | type | ΔH (kcal/mol) | Gibbs energy of reaction (kcal/mol) | log10 K |
| --- | --- | --- | --- | --- |
| O=[N+]([O-])c1csc(F)n1 + O (water) -> Fc1nccs1 + O[N+](=O)[O-] (nitric acid) | reverse of the nitration of the aromatic ring with nitric acid | 24.9 | 23.7 | -17.3 |
| O=[N+]([O-])c1cnc(F)s1 + O (water) -> Fc1nccs1 + O[N+](=O)[O-] (nitric acid) | reverse of the nitration of the aromatic ring with nitric acid | 23.4 | 22.1 | -16.2 |
| Nc1cc(O)no1 + 2 O (water) -> O=[N+]([O-])c1cc(O)no1 + 3 [H][H] (hydrogen) | reverse of the reduction of the nitro group with hydrogen | 122.3 | 118.9 | -87.2 |
| O=[N+]([O-])c1onc(O)c1[N+](=O)[O-] + O (water) -> O=[N+]([O-])c1cc(O)no1 + O[N+](=O)[O-] (nitric acid) | reverse of the nitration of the aromatic ring with nitric acid | 15.3 | 13.7 | -10.0 |